Electron affinities of radicals (calculated, isolated molecules, 298.15 K, machine-learned potential, ±0.5 kcal/mol)

| radical | anion | electron affinity (kcal/mol) |
| --- | --- | --- |
| C#CC1CCC([S])CC1 | C#CC1CCC([S-])CC1 | 51.4 |
| [O]Cc1cccc(C(F)F)c1 | [O-]Cc1cccc(C(F)F)c1 | 54.2 |
| CC(=O)OC(=O)C[CH]C(=O)C(C)(C)C | CC(=O)OC(=O)C[CH-]C(=O)C(C)(C)C | 58.8 |
| [CH2]C(=O)OC(=O)CCC(=O)C(C)(C)C | [CH2-]C(=O)OC(=O)CCC(=O)C(C)(C)C | 59.5 |
| CC(=O)OC(=O)[CH]CC(=O)C(C)(C)C | CC(=O)OC(=O)[CH-]CC(=O)C(C)(C)C | 62.1 |
| FC([S])CBr | FC([S-])CBr | 68.8 |
| [C]#CC1CCC(S)CC1 | [C-]#CC1CCC(S)CC1 | 72.1 |